Relaxed molecules: computed positions (Å); atoms in no particular order

atom	x (Å)	y (Å)	z (Å)
C1	0.503	0.264	-1.326
C2	-0.155	1.324	-0.534
H3	-2.069	-1.339	2.828
H4	-1.684	-2.736	-0.096
O5	3.314	2.355	-0.416
C6	1.323	1.113	-0.404
H7	-0.668	2.200	-0.887
O8	1.874	2.718	-2.095
H9	-2.801	-0.870	1.281
H10	0.062	-3.035	-0.230
H11	3.792	3.026	-0.920
C12	2.163	2.138	-1.080
H13	-0.790	-3.455	1.256
P14	-0.351	-1.072	1.134
H15	0.582	0.182	-2.394
H16	1.735	0.691	0.504
H17	-1.560	-0.302	-0.901
C18	-1.954	-0.704	1.950
C19	-0.736	-2.729	0.445
C20	-0.617	-0.095	-0.395
H21	-1.961	0.333	2.281

SMILES: CP(C)[C@H]1[C@H]2[C@H](C(=O)O)[C@H]21


atom	x (Å)	y (Å)	z (Å)
O1	1.674	-2.924	1.347
N2	1.152	-1.890	1.735
H3	-2.121	0.497	-0.644
C4	0.583	0.329	0.699
O5	-0.608	-0.313	1.181
C6	0.475	1.118	-0.577
H7	1.485	1.278	-0.957
H8	0.037	2.098	-0.361
C9	-1.634	0.782	-1.576
O10	-0.256	0.445	-1.569
H11	-2.082	0.240	-2.403
H12	-1.764	1.855	-1.741
O13	1.206	-1.432	2.860
H14	0.248	-1.715	-0.184
C15	0.416	-1.119	0.698
H16	1.191	0.753	1.491

SMILES: COC[C@H]1O[C@@H]1[N+](=O)[O-]


atom	x (Å)	y (Å)	z (Å)
H1	-0.355	-2.861	-0.837
C2	0.588	-2.268	2.213
C3	-0.530	2.488	-1.532
H4	-1.338	-2.471	1.406
H5	-1.408	3.132	-1.494
H6	-0.061	0.330	1.182
H7	-0.739	1.680	-2.238
O8	0.526	3.316	-1.998
C9	-0.288	-2.283	1.213
Cl10	1.750	-1.890	-0.577
S11	-0.926	-0.613	-0.872
C12	-0.226	1.933	-0.179
H13	1.638	-2.079	2.045
C14	0.003	-2.029	-0.233
H15	1.314	2.773	-2.064
H16	0.259	-2.455	3.224
H17	0.110	2.648	0.563
C18	-0.316	0.648	0.179

SMILES: C=C[C@H](Cl)S/C=C\CO


atom	x (Å)	y (Å)	z (Å)
H1	2.521	-0.821	2.323
O2	-0.722	-1.600	-3.298
H3	-0.910	2.006	2.796
H4	0.984	-1.475	0.544
H5	-2.954	-1.710	-1.551
C6	1.062	-0.405	0.724
H7	0.804	2.022	2.342
S8	-0.318	-0.071	1.875
C9	-0.193	1.722	2.029
S10	-0.695	-1.361	-1.887
C11	0.281	0.084	-1.641
H12	-0.454	2.214	1.095
O13	-0.262	-2.394	-0.991
H14	-2.621	-0.013	-1.993
O15	2.958	0.911	1.388
H16	0.288	0.734	-2.505
H17	1.540	1.309	-0.538
C18	0.971	0.386	-0.538
H19	-2.273	-0.594	-0.325
C20	-2.306	-0.853	-1.380
C21	2.298	-0.091	1.530

SMILES: CS[C@H](C=O)/C=C\S(C)(=O)=O